Calculated positions (Å), relaxed molecules. Atoms in the order of the SMILES, hydrogens last

## C[S@@](=O)C[C@H](O)[C@@H](O)CC(=O)O

{"atoms": ["C", "S", "O", "C", "C", "O", "C", "O", "C", "C", "O", "O", "H", "H", "H", "H", "H", "H", "H", "H", "H", "H", "H", "H"],
 "positions": [[0.049, -2.969, -1.914], [0.806, -1.467, -1.306], [1.12, -0.623, -2.498], [-0.688, -0.748, -0.59], [-0.51, 0.752, -0.371], [-0.471, 1.465, -1.593], [0.717, 1.133, 0.458], [0.714, 2.549, 0.62], [0.74, 0.516, 1.848], [-0.556, 0.716, 2.607], [-1.183, -0.185, 3.095], [-0.974, 1.988, 2.697], [0.829, -3.545, -2.405], [-0.355, -3.529, -1.072], [-0.73, -2.702, -2.623], [-0.899, -1.266, 0.348], [-1.508, -0.904, -1.291], [-1.396, 1.113, 0.158], [0.134, 0.981, -2.179], [1.621, 0.835, -0.08], [0.464, 2.915, -0.237], [1.551, 0.983, 2.408], [0.937, -0.551, 1.793], [-0.41, 2.539, 2.129]]}

## C=C(C)c1cc(C(N)=O)[nH]n1

{"atoms": ["C", "C", "C", "C", "C", "C", "C", "N", "O", "N", "N", "H", "H", "H", "H", "H", "H", "H", "H", "H"],
 "positions": [[-0.272, -2.024, -1.912], [-0.922, -1.621, -0.814], [-2.154, -2.315, -0.314], [-0.457, -0.468, -0.037], [0.656, 0.375, -0.262], [0.617, 1.291, 0.769], [1.437, 2.447, 1.18], [2.505, 2.728, 0.397], [1.147, 3.092, 2.173], [-0.456, 0.97, 1.52], [-1.124, -0.087, 1.059], [0.615, -1.521, -2.268], [-0.62, -2.875, -2.479], [-2.002, -2.685, 0.699], [-2.993, -1.622, -0.272], [-2.41, -3.148, -0.965], [1.372, 0.316, -1.062], [2.726, 2.182, -0.412], [3.083, 3.508, 0.646], [-0.748, 1.455, 2.352]]}

## OCC[C@@H](O)[C@@H](O)C[C@H]1CO1

{"atoms": ["O", "C", "C", "C", "O", "C", "O", "C", "C", "C", "O", "H", "H", "H", "H", "H", "H", "H", "H", "H", "H", "H", "H", "H", "H"],
 "positions": [[-3.209, -1.753, 0.179], [-2.522, -0.711, 0.843], [-1.45, -0.057, -0.02], [-0.251, -0.967, -0.246], [-0.642, -2.214, -0.826], [0.836, -0.366, -1.134], [0.351, -0.237, -2.47], [1.428, 0.943, -0.635], [2.045, 0.816, 0.727], [2.1, 1.944, 1.653], [1.147, 0.893, 1.841], [-2.529, -2.327, -0.189], [-2.063, -1.074, 1.769], [-3.275, 0.026, 1.116], [-1.11, 0.847, 0.487], [-1.904, 0.226, -0.975], [0.185, -1.214, 0.724], [-0.696, -2.056, -1.776], [1.631, -1.11, -1.209], [-0.28, 0.488, -2.489], [0.662, 1.722, -0.605], [2.192, 1.258, -1.348], [2.799, 0.042, 0.835], [2.881, 1.989, 2.4], [1.674, 2.892, 1.349]]}

## COc1ccc(CC(=O)N(C)CC(=O)O)cc1

{"atoms": ["C", "O", "C", "C", "C", "C", "C", "C", "O", "N", "C", "C", "C", "O", "O", "C", "C", "H", "H", "H", "H", "H", "H", "H", "H", "H", "H", "H", "H", "H", "H", "H"],
 "positions": [[1.139, -0.232, 5.0], [1.426, -0.993, 3.843], [1.268, -0.374, 2.646], [1.547, -1.152, 1.518], [1.42, -0.612, 0.252], [1.008, 0.714, 0.075], [0.886, 1.309, -1.309], [0.182, 0.375, -2.267], [0.837, -0.346, -3.029], [-1.166, 0.326, -2.263], [-2.022, 0.972, -1.283], [-1.829, -0.499, -3.265], [-1.862, -1.975, -2.879], [-2.884, -2.566, -2.659], [-0.665, -2.56, -2.804], [0.731, 1.473, 1.202], [0.856, 0.945, 2.489], [1.788, 0.641, 5.069], [0.095, 0.087, 5.012], [1.324, -0.888, 5.843], [1.862, -2.175, 1.659], [1.642, -1.224, -0.613], [0.38, 2.272, -1.256], [1.873, 1.47, -1.741], [-2.555, 1.813, -1.728], [-1.44, 1.316, -0.436], [-2.749, 0.248, -0.916], [-2.855, -0.158, -3.367], [-1.305, -0.387, -4.213], [0.023, -1.89, -3.01], [0.413, 2.502, 1.091], [0.631, 1.567, 3.34]]}

## FCc1cccc(/C=C/CCl)c1

{"atoms": ["F", "C", "C", "C", "C", "C", "C", "C", "C", "C", "Cl", "C", "H", "H", "H", "H", "H", "H", "H", "H", "H", "H"],
 "positions": [[0.757, -2.577, -2.236], [-0.063, -1.647, -2.85], [-0.321, -0.471, -1.952], [-1.015, 0.629, -2.464], [-1.273, 1.721, -1.653], [-0.844, 1.723, -0.329], [-0.156, 0.631, 0.197], [0.265, 0.669, 1.603], [0.807, -0.338, 2.297], [1.218, -0.195, 3.716], [0.262, -1.297, 4.769], [0.104, -0.466, -0.634], [-0.995, -2.153, -3.104], [0.428, -1.331, -3.771], [-1.344, 0.628, -3.496], [-1.807, 2.574, -2.048], [-1.047, 2.578, 0.303], [0.103, 1.615, 2.111], [0.963, -1.31, 1.848], [2.255, -0.476, 3.87], [1.054, 0.813, 4.083], [0.65, -1.319, -0.261]]}

## O=C[C@@H](CB(O)O)C1CCC1

{"atoms": ["O", "C", "C", "C", "B", "O", "O", "C", "C", "C", "C", "H", "H", "H", "H", "H", "H", "H", "H", "H", "H", "H", "H", "H"],
 "positions": [[0.843, 2.649, 0.998], [0.055, 1.952, 0.396], [0.18, 0.459, 0.251], [-0.3, -0.221, 1.548], [0.664, -0.117, 2.802], [1.603, 0.844, 2.988], [0.533, -1.088, 3.754], [-0.596, -0.016, -0.96], [-0.124, 0.41, -2.372], [-0.506, -1.0, -2.871], [-0.439, -1.487, -1.407], [-0.837, 2.413, -0.064], [1.243, 0.239, 0.105], [-0.462, -1.282, 1.34], [-1.287, 0.168, 1.822], [1.593, 1.536, 2.314], [1.137, -0.937, 4.485], [-1.657, 0.219, -0.834], [0.958, 0.552, -2.385], [-0.601, 1.269, -2.838], [-1.526, -1.022, -3.247], [0.151, -1.477, -3.594], [0.557, -1.856, -1.158], [-1.18, -2.208, -1.069]]}

## Cc1ccc(CC(=O)OO[N+](=O)[O-])cc1

{"atoms": ["C", "C", "C", "C", "C", "C", "C", "O", "O", "O", "N", "O", "O", "C", "C", "H", "H", "H", "H", "H", "H", "H", "H", "H"],
 "positions": [[-1.201, -0.554, 3.565], [-0.594, -0.059, 2.285], [-1.311, 0.778, 1.43], [-0.743, 1.263, 0.259], [0.563, 0.921, -0.084], [1.17, 1.421, -1.374], [0.574, 0.669, -2.532], [-0.435, 0.896, -3.117], [1.39, -0.428, -2.799], [0.861, -1.193, -3.852], [-0.213, -2.074, -3.305], [-0.653, -2.749, -4.18], [-0.449, -1.976, -2.147], [1.283, 0.078, 0.759], [0.709, -0.403, 1.93], [-0.828, -1.544, 3.82], [-0.958, 0.114, 4.393], [-2.285, -0.607, 3.491], [-2.328, 1.05, 1.68], [-1.318, 1.901, -0.398], [0.941, 2.473, -1.53], [2.25, 1.287, -1.364], [2.293, -0.207, 0.496], [1.281, -1.059, 2.573]]}

## N#C[C@@H]1CC[C@H]1CCO

{"atoms": ["N", "C", "C", "C", "C", "C", "C", "C", "O", "H", "H", "H", "H", "H", "H", "H", "H", "H", "H", "H"],
 "positions": [[-0.903, 1.013, 2.882], [-0.447, 1.054, 1.819], [0.074, 1.08, 0.462], [-0.479, 2.135, -0.527], [-0.414, 1.054, -1.626], [-0.419, -0.022, -0.517], [0.401, -1.28, -0.684], [0.477, -2.107, 0.583], [1.289, -1.402, 1.515], [1.161, 1.093, 0.496], [0.105, 3.042, -0.657], [-1.506, 2.396, -0.28], [-1.214, 1.026, -2.361], [0.548, 1.07, -2.139], [-1.451, -0.273, -0.258], [1.418, -1.022, -0.989], [-0.032, -1.889, -1.483], [-0.527, -2.261, 0.988], [0.912, -3.088, 0.372], [1.007, -1.619, 2.404]]}